Acidities (computed, gas phase, 298.15 K, ±3 kJ/mol):

CC(=O)NCC(=O)c1cccc(C(C)(C)C)c1:

{"ion_formed": "CC(=O)N[CH-]C(=O)c1cccc(C(C)(C)C)c1", "atom": "C", "deprotonation_enthalpy_kj_per_mol": 1453}
{"ion_formed": "CC(=O)[N-]CC(=O)c1cccc(C(C)(C)C)c1", "atom": "N", "deprotonation_enthalpy_kj_per_mol": 1457}
{"ion_formed": "[CH2-]C(=O)NCC(=O)c1cccc(C(C)(C)C)c1", "atom": "C", "deprotonation_enthalpy_kj_per_mol": 1545}

CC(=O)NCC(=O)c1cccc(C(C)C)c1:

{"ion_formed": "CC(=O)N[CH-]C(=O)c1cccc(C(C)C)c1", "atom": "C", "deprotonation_enthalpy_kj_per_mol": 1455}
{"ion_formed": "CC(=O)[N-]CC(=O)c1cccc(C(C)C)c1", "atom": "N", "deprotonation_enthalpy_kj_per_mol": 1466}
{"ion_formed": "[CH2-]C(=O)NCC(=O)c1cccc(C(C)C)c1", "atom": "C", "deprotonation_enthalpy_kj_per_mol": 1547}

CC(=O)NCC(=O)c1cccc(C(N)=O)c1:

{"ion_formed": "CC(=O)[N-]CC(=O)c1cccc(C(N)=O)c1", "atom": "N", "deprotonation_enthalpy_kj_per_mol": 1412}
{"ion_formed": "CC(=O)N[CH-]C(=O)c1cccc(C(N)=O)c1", "atom": "C", "deprotonation_enthalpy_kj_per_mol": 1433}
{"ion_formed": "CC(=O)NCC(=O)c1cccc(C([NH-])=O)c1", "atom": "N", "deprotonation_enthalpy_kj_per_mol": 1453}
{"ion_formed": "[CH2-]C(=O)NCC(=O)c1cccc(C(N)=O)c1", "atom": "C", "deprotonation_enthalpy_kj_per_mol": 1484}

CC(=O)NCC(=O)c1cccc(C2CC2)c1:

{"ion_formed": "CC(=O)N[CH-]C(=O)c1cccc(C2CC2)c1", "atom": "C", "deprotonation_enthalpy_kj_per_mol": 1453}
{"ion_formed": "CC(=O)[N-]CC(=O)c1cccc(C2CC2)c1", "atom": "N", "deprotonation_enthalpy_kj_per_mol": 1460}
{"ion_formed": "[CH2-]C(=O)NCC(=O)c1cccc(C2CC2)c1", "atom": "C", "deprotonation_enthalpy_kj_per_mol": 1529}

CC(=O)NCC(=O)c1cccc(C=O)c1:

{"ion_formed": "CC(=O)N[CH-]C(=O)c1cccc(C=O)c1", "atom": "C", "deprotonation_enthalpy_kj_per_mol": 1424}
{"ion_formed": "CC(=O)[N-]CC(=O)c1cccc(C=O)c1", "atom": "N", "deprotonation_enthalpy_kj_per_mol": 1441}
{"ion_formed": "[CH2-]C(=O)NCC(=O)c1cccc(C=O)c1", "atom": "C", "deprotonation_enthalpy_kj_per_mol": 1528}

CC(=O)NCC(=O)c1cccc(CN)c1:

{"ion_formed": "CC(=O)N[CH-]C(=O)c1cccc(CN)c1", "atom": "C", "deprotonation_enthalpy_kj_per_mol": 1449}
{"ion_formed": "CC(=O)[N-]CC(=O)c1cccc(CN)c1", "atom": "N", "deprotonation_enthalpy_kj_per_mol": 1465}
{"ion_formed": "[CH2-]C(=O)NCC(=O)c1cccc(CN)c1", "atom": "C", "deprotonation_enthalpy_kj_per_mol": 1516}
{"ion_formed": "CC(=O)NCC(=O)c1cccc(C[NH-])c1", "atom": "N", "deprotonation_enthalpy_kj_per_mol": 1596}